Vibrations of CC(=O)[C@@H]1[C@@H]2[C@@H](CS[C@@H](S(=O)(=O)Nc3n[nH]cc3N)[C@@H]2O)C[C@@H]1F, C13H19FN4O4S2 (calculated, isolated molecules, harmonic)

Frequencies (harmonic, cm-1): 27, 38, 40, 47, 61, 77, 104, 116, 143, 149, 152, 164, 180, 182, 218, 223, 232, 236, 267, 277, 301, 306, 309, 334, 352, 364, 388, 412, 425, 441, 453, 466, 492, 511, 548, 586, 599, 610, 649, 650, 682, 690, 695, 728, 761, 764, 776, 793, 816, 833, 854, 868, 874, 919, 944, 953, 964, 969, 975, 1009, 1027, 1049, 1067, 1075, 1080, 1107, 1129, 1147, 1160, 1166, 1186, 1195, 1202, 1211, 1219, 1242, 1261, 1270, 1281, 1295, 1302, 1310, 1337, 1342, 1351, 1360, 1367, 1375, 1380, 1393, 1397, 1405, 1411, 1442, 1462, 1472, 1477, 1481, 1487, 1502, 1554, 1650, 1687, 1767, 3033, 3040, 3041, 3043, 3062, 3063, 3079, 3099, 3114, 3115, 3124, 3131, 3162, 3271, 3535, 3564, 3619, 3693, 3837
Zero-point energy: 212.6 kcal/mol
Entropy at 298.15 K (vibrations below 60 cm^-1 counted as 60): 665.4 J/(mol K)
Rotational constants (GHz): 0.293, 0.220, 0.177